# Enthalpies of isomers (computed, gas phase, 298.15 K)

## C9H18FN (±0.009 eV)

{"isomer": "CN[C@@H]1CC[C@H](C)CC[C@H]1F", "enthalpy_above_the_lowest_of_these_ev": 0.077}
{"isomer": "CN[C@@H]1CC[C@H](C)CC[C@@H]1F", "enthalpy_above_the_lowest_of_these_ev": 0.059}
{"isomer": "CN[C@@H]1CC[C@@H](C)CC[C@@H]1F", "enthalpy_above_the_lowest_of_these_ev": 0.017}
{"isomer": "CN[C@@H]1CC[C@@H](C)CC[C@H]1F", "enthalpy_above_the_lowest_of_these_ev": 0.000}

## C4H7N3O (±0.016 eV)

{"isomer": "Nc1cc[nH]c1NO", "enthalpy_above_the_lowest_of_these_ev": 1.656}
{"isomer": "OCCn1ccnn1", "enthalpy_above_the_lowest_of_these_ev": 0.976}
{"isomer": "Cc1ncn(CO)n1", "enthalpy_above_the_lowest_of_these_ev": 0.000}

## C5H5F3N2O3 (±0.02 eV)

{"isomer": "O=C1C[C@@H](C(F)(F)F)CN1[N+](=O)[O-]", "enthalpy_above_the_lowest_of_these_ev": 3.696}
{"isomer": "O=C1C[C@@H]([N+](=O)[O-])CN1C(F)(F)F", "enthalpy_above_the_lowest_of_these_ev": 3.035}
{"isomer": "CCOc1noc(OC(F)(F)F)n1", "enthalpy_above_the_lowest_of_these_ev": 2.282}
{"isomer": "OCCc1noc(OC(F)(F)F)n1", "enthalpy_above_the_lowest_of_these_ev": 2.071}
{"isomer": "N#CC[C@@H](NOC(F)(F)F)C(=O)O", "enthalpy_above_the_lowest_of_these_ev": 1.979}
{"isomer": "NC(=O)CC(=O)O/N=C/C(F)(F)F", "enthalpy_above_the_lowest_of_these_ev": 1.828}
{"isomer": "N#C[C@@](N)(COC(F)(F)F)C(=O)O", "enthalpy_above_the_lowest_of_these_ev": 0.741}
{"isomer": "N#C[C@@](O)(COC(F)(F)F)C(N)=O", "enthalpy_above_the_lowest_of_these_ev": 0.659}
{"isomer": "N#C[C@@](O)(CC(N)=O)OC(F)(F)F", "enthalpy_above_the_lowest_of_these_ev": 0.516}
{"isomer": "NC(=O)CC(=O)/N=C/OC(F)(F)F", "enthalpy_above_the_lowest_of_these_ev": 0.451}
{"isomer": "N[C@@H]1C(=O)NC(=O)[C@H]1OC(F)(F)F", "enthalpy_above_the_lowest_of_these_ev": 0.000}

## C13H17NO (±0.011 eV)

{"isomer": "CN(/C=C\\Cc1ccccc1)C[C@@H]1CO1", "enthalpy_above_the_lowest_of_these_ev": 0.148}
{"isomer": "CN(/C=C/Cc1ccccc1)C[C@@H]1CO1", "enthalpy_above_the_lowest_of_these_ev": 0.000}

## C14H16FNO2 (±0.03 eV)

{"isomer": "C=C[C@@H](CF)C[C@H](C=C)c1ccc([N+](=O)[O-])cc1", "enthalpy_above_the_lowest_of_these_ev": 3.347}
{"isomer": "C=C[C@@H](OC/C=C\\NC(C)=O)c1ccc(F)cc1", "enthalpy_above_the_lowest_of_these_ev": 0.539}
{"isomer": "Cc1cc(C[C@@]23C[C@]2(F)CCO3)cc(C(N)=O)c1", "enthalpy_above_the_lowest_of_these_ev": 0.000}

## C11H11NO (±0.01 eV)

{"isomer": "C#CC/C=N\\COc1ccccc1", "enthalpy_above_the_lowest_of_these_ev": 0.165}
{"isomer": "C#CC/C=N/COc1ccccc1", "enthalpy_above_the_lowest_of_these_ev": 0.000}

## C6H11BF3NO3 (±0.01 eV)

{"isomer": "N[C@@H]1CC[C@](B(O)O)(C(F)(F)F)CO1", "enthalpy_above_the_lowest_of_these_ev": 0.261}
{"isomer": "N[C@@H]1CC[C@@](B(O)O)(C(F)(F)F)CO1", "enthalpy_above_the_lowest_of_these_ev": 0.000}

## C4H7NO3S (±0.008 eV)

{"isomer": "O=[N+]([O-])[C@@H]1CO[C@H](S)C1", "enthalpy_above_the_lowest_of_these_ev": 0.047}
{"isomer": "O=[N+]([O-])[C@@H]1CO[C@@H](S)C1", "enthalpy_above_the_lowest_of_these_ev": 0.000}